Calculated positions (Å) and forces (eV/Å, ±0.009), distorted molecules. Atoms in the order of the SMILES, hydrogens last

C=C[C@H](Cc1ccccc1)N/C=C\C(=O)O

Energy above the relaxed shape: 0.421 eV

31
positions, forces
C 1.630 -1.994 -3.074 0.027 -0.018 -0.044
C 0.937 -2.241 -1.965 -0.014 0.030 0.017
C 0.168 -1.231 -1.158 0.046 0.043 0.034
C 0.214 0.194 -1.730 -0.008 -0.023 -0.034
C -0.639 1.136 -0.930 0.009 -0.003 0.006
C -2.009 1.227 -1.177 -0.014 -0.005 -0.024
C -2.821 2.045 -0.400 0.035 -0.005 0.024
C -2.269 2.784 0.642 0.026 -0.001 -0.004
C -0.904 2.703 0.896 -0.014 -0.008 -0.022
C -0.096 1.884 0.114 -0.004 0.005 0.012
N 0.645 -1.273 0.211 0.191 -0.048 -0.182
C -0.163 -1.173 1.278 -0.036 0.045 0.396
C 0.239 -1.014 2.570 -0.721 -0.050 0.019
C 1.630 -0.865 2.894 -6.352 0.057 5.393
O 2.486 -0.873 2.160 7.280 -0.094 -6.384
O 1.863 -0.695 4.217 -0.192 0.077 0.865
H 2.159 -2.789 -3.580 -0.009 0.017 0.010
H 1.691 -1.007 -3.511 -0.001 -0.004 0.008
H 0.916 -3.246 -1.561 -0.002 -0.023 0.006
H -0.881 -1.546 -1.127 0.010 -0.003 0.009
H 1.251 0.535 -1.739 -0.005 -0.003 0.002
H -0.134 0.164 -2.765 0.004 0.010 0.013
H -2.442 0.654 -1.989 0.005 0.012 0.013
H -3.879 2.106 -0.607 -0.032 0.004 -0.006
H -2.898 3.420 1.249 -0.004 0.001 0.000
H -0.469 3.271 1.705 -0.001 0.004 0.007
H 0.963 1.813 0.325 -0.011 0.003 -0.007
H 1.634 -1.160 0.401 -0.113 -0.014 -0.116
H -1.222 -1.240 1.058 -0.012 -0.004 0.001
H -0.492 -0.975 3.358 -0.046 -0.007 -0.031
H 2.820 -0.612 4.301 -0.042 0.004 0.021

COOC(=O)CCO

Energy above the relaxed shape: 1.769 eV

16
positions, forces
C -2.931 -0.008 -0.029 -3.801 2.137 1.992
O -2.058 0.849 0.813 -3.546 -1.811 0.432
O -0.950 1.113 0.098 3.242 0.413 -0.753
C 0.132 0.200 0.473 -2.061 5.619 -4.864
O -0.138 -0.747 1.035 -0.098 -4.607 3.443
C 1.290 0.670 -0.385 -2.475 -3.597 1.374
C 2.380 -0.177 -0.002 3.237 -2.485 -1.024
O 2.164 -1.607 -0.234 1.853 1.799 -1.502
H -2.553 -0.991 -0.191 0.629 -0.325 -0.445
H -4.007 -0.158 0.586 3.127 0.419 -1.052
H -3.333 0.602 -0.894 1.199 -0.965 0.521
H 0.975 0.503 -1.367 -0.460 -0.472 -1.621
H 1.382 1.652 -0.290 0.881 4.157 0.729
H 2.652 -0.052 1.015 0.237 0.254 1.066
H 3.275 0.055 -0.615 -0.397 -0.241 0.429
H 1.446 -1.926 0.255 -1.568 -0.294 1.277

C=C[C@H](Cl)O/C=C\O

Energy above the relaxed shape: 2.805 eV

15
positions, forces
C 0.416 2.154 -1.962 0.295 -6.902 10.248
C 1.026 1.017 -1.080 -3.318 6.913 -5.905
C 0.507 0.668 0.207 -0.344 5.055 0.488
Cl 1.779 1.334 1.361 0.527 -0.187 0.742
O 0.321 -0.583 0.253 -0.165 -4.814 1.426
C -0.267 -1.059 1.443 -3.521 -4.054 -6.310
C -1.162 -2.087 1.142 2.153 3.315 6.792
O -1.547 -2.511 0.033 -0.354 -1.090 -6.659
H 0.662 2.402 -2.846 2.323 1.431 -6.062
H -0.463 2.565 -1.539 -0.674 0.552 0.254
H 1.879 0.606 -1.495 1.563 -1.214 -0.258
H -0.363 1.258 0.560 0.280 -0.162 -0.529
H 0.063 -0.792 2.324 1.667 1.426 4.179
H -1.695 -2.538 2.021 0.601 0.288 -1.020
H -1.052 -2.157 -0.800 -1.032 -0.556 2.614

C=C[C@H](C)C#N

Energy above the relaxed shape: 0.354 eV

13
positions, forces
C -1.979 -0.359 -0.266 -0.054 0.217 -0.004
C -0.718 -0.703 -0.484 0.204 -0.085 0.176
C 0.469 0.213 -0.388 1.294 -0.833 0.373
C 1.524 -0.283 0.674 -3.265 -1.103 0.897
C 0.124 1.569 -0.083 -2.275 6.451 1.450
N -0.227 2.707 0.185 1.775 -5.507 -1.277
H -2.233 0.662 -0.036 -0.104 0.157 0.071
H -2.782 -1.073 -0.325 -0.046 -0.133 -0.036
H -0.469 -1.728 -0.710 0.071 -0.170 -0.081
H 0.992 0.235 -1.343 -0.025 -0.077 -0.229
H 2.373 0.314 0.718 1.424 1.050 -0.030
H 1.004 -0.307 1.681 0.695 0.255 -1.047
H 1.761 -1.316 0.473 0.307 -0.220 -0.260

CC(=O)N[C@](N)(O)CS

Energy above the relaxed shape: 10.357 eV

19
positions, forces
C 1.665 2.120 -0.302 -0.191 12.457 9.770
C 0.694 1.435 -0.774 -1.723 -7.401 11.899
O 0.152 1.228 -1.695 -5.946 0.154 -15.916
N 0.290 0.556 0.258 -1.552 -3.147 2.615
C -0.757 -0.770 -0.035 0.723 8.843 -1.316
N -0.134 -1.516 -0.922 -2.437 -5.372 1.043
O -1.968 0.118 -0.883 -0.148 -3.504 3.412
C -1.357 -1.422 1.119 7.296 18.461 6.748
S -0.272 -1.769 2.381 3.533 -2.681 -0.813
H 2.520 2.158 -0.586 10.096 -0.694 -4.545
H 1.440 3.351 -0.490 0.194 -2.917 0.382
H 1.990 2.239 0.988 -1.781 -0.917 -3.634
H 0.788 0.596 1.151 -0.669 -0.445 -0.480
H 0.454 -1.156 -1.553 2.128 1.927 -2.692
H -0.918 -2.061 -1.320 1.254 -0.054 -0.444
H -1.360 0.657 -1.327 1.038 1.225 -1.322
H -2.050 -0.510 1.534 1.234 -2.420 -0.813
H -1.830 -2.034 0.832 -11.524 -15.034 -6.348
H 0.617 -2.569 1.351 -1.528 1.520 2.452

C=C[C@H](C=O)S/C=C\P(C)C

Energy above the relaxed shape: 1.755 eV

24
positions, forces
C -3.086 2.488 -2.377 -2.230 -0.759 -2.445
C -2.436 2.532 -1.280 3.815 0.966 4.137
C -2.145 1.325 -0.431 -1.244 -1.745 -0.877
C -2.467 1.591 0.997 -4.662 -5.245 2.965
O -3.196 0.698 1.739 4.150 4.895 -3.730
S -0.372 0.872 -0.430 0.278 0.323 -0.095
C -0.379 -0.601 0.562 0.223 0.168 -0.657
C 0.757 -1.334 0.707 -1.381 1.623 -0.214
P 2.392 -0.799 0.002 -1.130 -2.005 0.638
C 2.759 -2.511 -0.641 -0.105 -0.447 0.255
C 3.291 -0.978 1.556 -3.122 -0.119 3.245
H -3.242 3.378 -2.922 -0.191 0.693 -0.694
H -3.597 1.576 -2.723 0.450 0.456 0.134
H -1.894 3.456 -0.857 -1.113 -1.133 -1.054
H -2.722 0.443 -0.911 0.751 1.234 1.295
H -2.182 2.559 1.379 0.194 0.168 0.524
H -1.386 -0.836 0.933 0.643 -0.203 0.117
H 0.586 -2.189 1.336 0.629 -0.539 0.121
H 2.691 -3.369 0.123 -0.334 1.435 -1.140
H 2.142 -2.640 -1.543 0.000 -0.393 0.485
H 3.772 -2.509 -0.995 0.693 -0.022 -0.201
H 3.026 -0.151 2.267 0.073 -0.443 -0.769
H 4.286 -0.912 1.455 3.788 0.290 -0.753
H 3.122 -1.901 2.207 -0.177 0.804 -1.288